# Bonds broken and formed (calculated, gas phase, 298.15 K, bond dissociation enthalpies in kcal/mol, from a machine-learned potential, ±0.6 kcal/mol)

CC(=O)OCC(=O)CS(C)(=O)=O + S → CS(=O)(=O)CS + CC(=O)OCC=O; broken C-C in CC(=O)OCC(=O)CS(C)(=O)=O 87.3, S-H in S 90.9; formed C-S in CS(=O)(=O)CS 77.1, C-H in CC(=O)OCC=O 89.6; ΔH 178.2 - 166.7 = 11.5 kcal/mol

O=CCOC(=O)CC(=O)O + Br → O=C(O)CC(=O)OBr + CC=O; broken O-C in O=CCOC(=O)CC(=O)O 82.0, Br-H in Br 87.2; formed O-Br in O=C(O)CC(=O)OBr 43.7, C-H in CC=O 95.3; ΔH 169.2 - 139.0 = 30.2 kcal/mol

CS(=O)(=O)CC(N)CC(=O)O + ClCl → NC(Cl)CC(=O)O + CS(=O)(=O)CCl; broken C-C in CS(=O)(=O)CC(N)CC(=O)O 87.0, Cl-Cl in ClCl 57.8; formed C-Cl in NC(Cl)CC(=O)O 81.3, C-Cl in CS(=O)(=O)CCl 82.4; ΔH 144.8 - 163.7 = -18.9 kcal/mol

CC(C)(C)C(C)(C)CC(N)=O + OO → NO + CC(C)(C)C(C)(C)CC(=O)O; broken N-C in CC(C)(C)C(C)(C)CC(N)=O 97.5, O-O in OO 50.1; formed N-O in NO 63.6, C-O in CC(C)(C)C(C)(C)CC(=O)O 108.5; ΔH 147.6 - 172.1 = -24.5 kcal/mol

CC(=O)OC(CO)CC[N+](=O)[O-] + [H][H] → CC(=O)O + O=[N+]([O-])CCCCO; broken O-C in CC(=O)OC(CO)CC[N+](=O)[O-] 89.6, H-H in [H][H] 104.1; formed O-H in CC(=O)O 109.3, C-H in O=[N+]([O-])CCCCO 99.2; ΔH 193.7 - 208.5 = -14.8 kcal/mol

N=C=NCCCO + ClCl → N=C=NCCCl + OCCl; broken C-C in N=C=NCCCO 88.6, Cl-Cl in ClCl 57.8; formed C-Cl in N=C=NCCCl 85.8, C-Cl in OCCl 83.2; ΔH 146.4 - 169.0 = -22.6 kcal/mol

CC(C)C1CC(C2CC2)CCC1=O + CCl → CC1CCC(=O)C(C(C)C)C1 + ClC1CC1; broken C-C in CC(C)C1CC(C2CC2)CCC1=O 98.4, C-Cl in CCl 83.6; formed C-C in CC1CCC(=O)C(C(C)C)C1 89.3, C-Cl in ClC1CC1 91.7; ΔH 182.0 - 181.0 = 1.0 kcal/mol